Computed vibrations (isolated molecules, harmonic)

N#CC[C@H]1C=CC2=CC=C[C@H]21, C10H9N:

Frequencies (harmonic, cm-1): 67, 102, 129, 199, 296, 311, 370, 408, 504, 527, 567, 653, 671, 707, 758, 796, 842, 856, 872, 920, 939, 950, 953, 974, 989, 1010, 1047, 1088, 1114, 1137, 1165, 1204, 1236, 1270, 1287, 1305, 1345, 1360, 1372, 1386, 1471, 1549, 1587, 1648, 2295, 3021, 3057, 3078, 3109, 3196, 3208, 3222, 3225, 3236
Zero-point energy: 422.2 kJ/mol
Entropy at 298.15 K (vibrations below 60 cm^-1 counted as 60): 389.9 J/(mol K)
Rotational constants (GHz): 1.782, 1.101, 0.764

N#CC[C@H]1C=CC2=CC=C[C@@H]21, C10H9N:

Frequencies (harmonic, cm-1): 65, 80, 136, 213, 253, 322, 373, 424, 462, 531, 550, 641, 654, 707, 750, 769, 842, 845, 870, 938, 943, 951, 951, 994, 1006, 1022, 1070, 1088, 1122, 1153, 1173, 1196, 1231, 1254, 1288, 1308, 1338, 1358, 1377, 1387, 1479, 1551, 1590, 1649, 2296, 2988, 3043, 3057, 3105, 3190, 3207, 3222, 3224, 3235
Zero-point energy: 421.5 kJ/mol
Entropy at 298.15 K (vibrations below 60 cm^-1 counted as 60): 393.4 J/(mol K)
Rotational constants (GHz): 1.919, 0.966, 0.662

N[C@H]1C=CC2=CC=C[C@H]21, C8H9N:

Frequencies (harmonic, cm-1): 110, 183, 275, 307, 340, 435, 527, 572, 651, 687, 700, 764, 814, 838, 844, 868, 905, 919, 947, 957, 978, 1007, 1053, 1086, 1112, 1139, 1167, 1193, 1223, 1261, 1301, 1340, 1358, 1385, 1415, 1547, 1587, 1645, 1652, 3014, 3074, 3201, 3204, 3217, 3225, 3227, 3478, 3565
Zero-point energy: 396.5 kJ/mol
Entropy at 298.15 K (vibrations below 60 cm^-1 counted as 60): 348.8 J/(mol K)
Rotational constants (GHz): 2.920, 1.776, 1.317

O=C(O)[C@H]1C=CC2=CC=C[C@@H]21, C9H8O2:

Frequencies (harmonic, cm-1): 36, 91, 143, 219, 260, 343, 440, 458, 553, 565, 631, 639, 663, 713, 732, 749, 771, 845, 868, 911, 946, 946, 953, 989, 1013, 1018, 1088, 1114, 1144, 1156, 1173, 1212, 1236, 1262, 1305, 1329, 1358, 1382, 1407, 1550, 1588, 1649, 1818, 3019, 3048, 3206, 3209, 3222, 3229, 3233, 3770
Zero-point energy: 390.0 kJ/mol
Entropy at 298.15 K (vibrations below 60 cm^-1 counted as 60): 388.6 J/(mol K)
Rotational constants (GHz): 2.338, 0.857, 0.678